**Acidities (computed, isolated molecules, 298.15 K, ±0.6 kcal/mol)**

FC(F)(F)C(c1nncs1)C1CCNC1

| ion formed | atom | deprotonation enthalpy (kcal/mol) |
| --- | --- | --- |
| FC(F)(F)C(c1nncs1)C1CC[N-]C1 | N | 379.3 |

COC(=O)COc1cccc(Br)c1

| ion formed | atom | deprotonation enthalpy (kcal/mol) |
| --- | --- | --- |
| COC(=O)[CH-]Oc1cccc(Br)c1 | C | 358.8 |

CC(=O)c1cscc1C

| ion formed | atom | deprotonation enthalpy (kcal/mol) |
| --- | --- | --- |
| [CH2-]C(=O)c1cscc1C | C | 362.7 |

CS(=O)(=O)N1CCC([N+](=O)[O-])CC1

| ion formed | atom | deprotonation enthalpy (kcal/mol) |
| --- | --- | --- |
| CS(=O)(=O)N1CC[C-]([N+](=O)[O-])CC1 | C | 346.6 |
| [CH2-]S(=O)(=O)N1CCC([N+](=O)[O-])CC1 | C | 357.3 |

CN(C)c1cc(N)cc(O)c1

| ion formed | atom | deprotonation enthalpy (kcal/mol) |
| --- | --- | --- |
| CN(C)c1cc(N)cc([O-])c1 | O | 350.8 |
| CN(C)c1cc([NH-])cc(O)c1 | N | 365.6 |

COC(=O)c1c[nH]c2cc(OC)ccc12

| ion formed | atom | deprotonation enthalpy (kcal/mol) |
| --- | --- | --- |
| COC(=O)c1c[n-]c2cc(OC)ccc12 | N | 338.2 |

CC(=O)OC(O)C(=O)OCS(C)(=O)=O

| ion formed | atom | deprotonation enthalpy (kcal/mol) |
| --- | --- | --- |
| [CH2-]C(=O)OC(O)C(=O)OCS(C)(=O)=O | C | 346.9 |
| [CH2-]S(=O)(=O)COC(=O)C(O)OC(C)=O | C | 353.4 |
| CC(=O)O[C-](O)C(=O)OCS(C)(=O)=O | C | 354.7 |
| CC(=O)OC(O)C(=O)O[CH-]S(C)(=O)=O | C | 355.2 |